## Calculated proton affinities of CSc1cc(C(=O)O)no1 (isolated molecules, 298.15 K, ±0.5 kcal/mol)

| ion formed | atom | proton affinity (kcal/mol) |
| --- | --- | --- |
| CSc1cc(C(=O)O)[nH+]o1 | N | 206.7 |
| CSc1cc(C(O)=[OH+])no1 | O | 194.7 |
| C[SH+]c1cc(C(=O)O)no1 | S | 182.3 |
| CSc1cc(C(=O)[OH2+])no1 | O | 175.8 |